Computed bond lengths and angles (gas phase, atoms numbered as in the SMILES, hydrogens last)

CO[C@H]1C[C@@H](C(C)(C)CNO)[C@@H](S)C1:

| bond | length (Å) |
| --- | --- |
| C1-O2 | 1.410 |
| O2-C3 | 1.423 |
| C3-C4 | 1.536 |
| C4-C5 | 1.533 |
| C5-C6 | 1.544 |
| C6-C7 | 1.531 |
| C6-C8 | 1.534 |
| C6-C9 | 1.534 |
| C9-N10 | 1.459 |
| N10-O11 | 1.442 |
| C5-C12 | 1.541 |
| C12-S13 | 1.827 |
| C12-C14 | 1.529 |
| C14-C3 | 1.542 |
| C1-H15 | 1.093 |
| C1-H16 | 1.094 |
| C1-H17 | 1.086 |
| C3-H18 | 1.095 |
| C4-H19 | 1.090 |
| C4-H20 | 1.088 |
| C5-H21 | 1.100 |
| C7-H22 | 1.087 |
| C7-H23 | 1.090 |
| C7-H24 | 1.093 |
| C8-H25 | 1.091 |
| C8-H26 | 1.090 |
| C8-H27 | 1.089 |
| C9-H28 | 1.093 |
| C9-H29 | 1.096 |
| N10-H30 | 1.014 |
| O11-H31 | 0.959 |
| C12-H32 | 1.086 |
| S13-H33 | 1.340 |
| C14-H34 | 1.088 |
| C14-H35 | 1.093 |

| angle | value (degrees) |
| --- | --- |
| C1-O2-C3 | 112.7 |
| O2-C3-C4 | 107.8 |
| O2-C3-C14 | 113.0 |
| C4-C3-C14 | 105.3 |
| C3-C4-C5 | 105.6 |
| C4-C5-C6 | 116.5 |
| C4-C5-C12 | 102.4 |
| C6-C5-C12 | 121.9 |
| C5-C6-C7 | 114.4 |
| C5-C6-C8 | 107.3 |
| C5-C6-C9 | 111.0 |
| C7-C6-C8 | 107.4 |
| C7-C6-C9 | 110.6 |
| C8-C6-C9 | 105.7 |

CO[C@@H]1C[C@@H](S)[C@@]1(Cl)NCN1CC[C@@H]1C(F)(F)F:

| bond | length (Å) |
| --- | --- |
| C1-O2 | 1.412 |
| O2-C3 | 1.396 |
| C3-C4 | 1.550 |
| C4-C5 | 1.541 |
| C5-S6 | 1.791 |
| C5-C7 | 1.545 |
| C7-Cl8 | 1.811 |
| C7-N9 | 1.413 |
| N9-C10 | 1.449 |
| C10-N11 | 1.441 |
| N11-C12 | 1.479 |
| C12-C13 | 1.541 |
| C13-C14 | 1.537 |
| C14-C15 | 1.507 |
| C15-F16 | 1.331 |
| C15-F17 | 1.339 |
| C15-F18 | 1.341 |
| C7-C3 | 1.552 |
| C14-N11 | 1.465 |
| C1-H19 | 1.094 |
| C1-H20 | 1.093 |
| C1-H21 | 1.085 |
| C3-H22 | 1.094 |
| C4-H23 | 1.087 |
| C4-H24 | 1.087 |
| C5-H25 | 1.087 |
| S6-H26 | 1.339 |
| N9-H27 | 1.014 |
| C10-H28 | 1.093 |
| C10-H29 | 1.101 |
| C12-H30 | 1.086 |
| C12-H31 | 1.096 |
| C13-H32 | 1.086 |
| C13-H33 | 1.084 |
| C14-H34 | 1.096 |

| angle | value (degrees) |
| --- | --- |
| C1-O2-C3 | 111.8 |
| O2-C3-C4 | 113.4 |
| O2-C3-C7 | 111.2 |
| C4-C3-C7 | 87.8 |
| C3-C4-C5 | 88.5 |
| C4-C5-S6 | 121.1 |
| C4-C5-C7 | 88.4 |
| S6-C5-C7 | 120.7 |
| C5-C7-Cl8 | 114.2 |
| C5-C7-N9 | 111.5 |
| C5-C7-C3 | 88.3 |
| Cl8-C7-N9 | 113.5 |
| Cl8-C7-C3 | 115.9 |
| N9-C7-C3 | 111.0 |

CO[C@@H]1C[C@@H](S)[C@@]1(Cl)NCN1CC[C@H]1C(F)(F)F:

| bond | length (Å) |
| --- | --- |
| C1-O2 | 1.413 |
| O2-C3 | 1.398 |
| C3-C4 | 1.551 |
| C4-C5 | 1.543 |
| C5-S6 | 1.792 |
| C5-C7 | 1.544 |
| C7-Cl8 | 1.810 |
| C7-N9 | 1.419 |
| N9-C10 | 1.450 |
| C10-N11 | 1.446 |
| N11-C12 | 1.477 |
| C12-C13 | 1.541 |
| C13-C14 | 1.538 |
| C14-C15 | 1.507 |
| C15-F16 | 1.339 |
| C15-F17 | 1.339 |
| C15-F18 | 1.335 |
| C7-C3 | 1.551 |
| C14-N11 | 1.464 |
| C1-H19 | 1.093 |
| C1-H20 | 1.094 |
| C1-H21 | 1.085 |
| C3-H22 | 1.090 |
| C4-H23 | 1.087 |
| C4-H24 | 1.087 |
| C5-H25 | 1.087 |
| S6-H26 | 1.339 |
| N9-H27 | 1.011 |
| C10-H28 | 1.099 |
| C10-H29 | 1.093 |
| C12-H30 | 1.087 |
| C12-H31 | 1.096 |
| C13-H32 | 1.084 |
| C13-H33 | 1.086 |
| C14-H34 | 1.096 |

| angle | value (degrees) |
| --- | --- |
| C1-O2-C3 | 111.2 |
| O2-C3-C4 | 112.7 |
| O2-C3-C7 | 110.6 |
| C4-C3-C7 | 87.5 |
| C3-C4-C5 | 88.4 |
| C4-C5-S6 | 121.4 |
| C4-C5-C7 | 88.1 |
| S6-C5-C7 | 120.6 |
| C5-C7-Cl8 | 114.5 |
| C5-C7-N9 | 111.5 |
| C5-C7-C3 | 88.4 |
| Cl8-C7-N9 | 112.6 |
| Cl8-C7-C3 | 115.9 |
| N9-C7-C3 | 111.8 |